**Bonds broken and formed, calculated (isolated molecules, 298.15 K, bond dissociation enthalpies in kcal/mol, from a machine-learned potential, ±0.5 kcal/mol)**

N#Cc1ncccc1O + CCl (chloromethane) → CO (methanol) + N#Cc1ncccc1Cl: ΔH 10.6 kcal/mol
  broken: O-C in N#Cc1ncccc1O 114.7, C-Cl in CCl (chloromethane) 83.6
  formed: O-C in CO (methanol) 91.8, C-Cl in N#Cc1ncccc1Cl 95.9

N#Cc1ncccc1S + Br (hydrogen bromide) → N#Cc1ncccc1Br + S (hydrogen sulfide): ΔH 5.2 kcal/mol
  broken: C-S in N#Cc1ncccc1S 90.0, Br-H in Br (hydrogen bromide) 87.2
  formed: C-Br in N#Cc1ncccc1Br 81.1, S-H in S (hydrogen sulfide) 90.9

NC(=O)c1cccnc1CO + ClCl (chlorine) → NC(=O)c1cccnc1C(O)Cl + Cl (hydrogen chloride): ΔH -33.9 kcal/mol
  broken: C-H in NC(=O)c1cccnc1CO 79.6, Cl-Cl in ClCl (chlorine) 57.8
  formed: C-Cl in NC(=O)c1cccnc1C(O)Cl 68.3, H-Cl in Cl (hydrogen chloride) 103.0